## Calculated bond dissociation enthalpy by substituent (isolated molecules, 298.15 K, ±0.02 eV)

substituent: molecule | product | bond dissociation enthalpy (eV)
tert-butyl: COC(=O)C(O)(C#N)CC(C)(C)C | COC(=O)[C](C#N)CC(C)(C)C + [OH] | 3.402
H: COC(=O)C(C)(O)C#N | COC(=O)[C](C)C#N + [OH] | 3.539
ethyl: CCCC(O)(C#N)C(=O)OC | CCC[C](C#N)C(=O)OC + [OH] | 3.550
4-fluorophenyl: COC(=O)C(O)(C#N)Cc1ccc(F)cc1 | COC(=O)[C](C#N)Cc1ccc(F)cc1 + [OH] | 3.584
chloro: COC(=O)C(O)(C#N)CCl | COC(=O)[C](C#N)CCl + [OH] | 3.608

ethyl: CCCSCc1ccc(C#N)cc1 | CCCS[CH]c1ccc(C#N)cc1 + [H] | 3.569
allyl: C=CCCSCc1ccc(C#N)cc1 | C=CCCS[CH]c1ccc(C#N)cc1 + [H] | 3.576
propynyl: CC#CCSCc1ccc(C#N)cc1 | CC#CCS[CH]c1ccc(C#N)cc1 + [H] | 3.643
4-methylphenyl: Cc1ccc(CSCc2ccc(C#N)cc2)cc1 | Cc1ccc(CS[CH]c2ccc(C#N)cc2)cc1 + [H] | 3.644
phenoxy: N#Cc1ccc(CSCOc2ccccc2)cc1 | N#Cc1ccc([CH]SCOc2ccccc2)cc1 + [H] | 3.683

tert-butyl: CCCOc1cccc(C(C)(C)C)c1 | CCCOc1c[c]cc(C(C)(C)C)c1 + [H] | 4.861
isopropyl: CCCOc1cccc(C(C)C)c1 | CCCOc1c[c]cc(C(C)C)c1 + [H] | 4.865
aminomethyl: CCCOc1cccc(CN)c1 | CCCOc1c[c]cc(CN)c1 + [H] | 4.877
hydroxy: CCCOc1cccc(O)c1 | CCCOc1c[c]cc(O)c1 + [H] | 4.884
trifluoromethyl: CCCOc1cccc(C(F)(F)F)c1 | CCCOc1c[c]cc(C(F)(F)F)c1 + [H] | 4.909